Calculated bonds broken and formed (gas phase, 298.15 K, bond dissociation enthalpies in kcal/mol, ±0.6 kcal/mol)

CC(=O)CC(=O)NCc1cccs1 + BrBr -> CC(=O)CC(=O)NCBr + Brc1cccs1; broken C-C in CC(=O)CC(=O)NCc1cccs1 100.7, Br-Br in BrBr 46.0; formed C-Br in CC(=O)CC(=O)NCBr 64.2, C-Br in Brc1cccs1 83.7; ΔH 146.7 - 147.9 = -1.2 kcal/mol